Conformers of CO[C@H]1CCCCC[C@@H]1C(F)(F)F (calculated, isolated molecules, atoms numbered as in the SMILES, hydrogens last, machine-learned potential, ±0.4 kJ/mol)

| conformer | shape | relative energy (kJ/mol) |
| --- | --- | --- |
| 1 | C1-O2-C3-C4 89°; C8-C9-C10-F11 -56° | 0.0 |
| 2 | C1-O2-C3-C4 69°; C8-C9-C10-F11 50° | 0.6 |
| 3 | C1-O2-C3-C4 87°; C8-C9-C10-F11 -179° | 4.8 |
| 4 | C1-O2-C3-C4 93°; C8-C9-C10-F11 180° | 10.3 |
| 5 | C1-O2-C3-C4 76°; C8-C9-C10-F11 -69° | 11.1 |